## Calculated geometry (isolated molecules, Å, at the energy minimum)

### FC(F)(F)O[C@@H]1CC[C@@H]2CCCC[C@@H]2C[C@H](C(F)(F)F)C1, C14H20F6O

Rotational constants (GHz): 0.360, 0.214, 0.148

41
FC(F)(F)O[C@@H]1CC[C@@H]2CCCC[C@@H]2C[C@H](C(F)(F)F)C1 C14H20F6O
C -3.847 -1.400 1.765
C 0.636 -1.436 0.031
F -2.225 2.843 2.212
H 1.281 -1.003 0.797
C 1.056 0.936 -0.824
H -0.711 -0.218 -1.115
C -0.945 2.761 1.829
H 1.191 -2.287 -0.366
C 2.564 0.842 -1.059
H 0.318 -0.266 -3.228
H 2.673 -1.763 -1.995
C -0.663 1.496 1.045
H 3.000 0.170 -0.312
C -1.627 -0.909 1.136
H -2.198 -0.542 0.282
C -0.629 -1.970 0.697
H 2.453 -1.393 -3.694
H -1.854 0.595 2.590
C -1.065 0.283 1.909
H 0.650 1.646 -1.555
F -0.691 3.860 1.107
F -0.196 2.836 2.939
C 2.897 0.323 -2.452
H 0.265 -1.914 -2.627
H 3.978 0.251 -2.578
H 1.410 0.992 1.311
H 3.016 1.823 -0.896
H -1.333 1.564 0.182
F -4.560 -2.050 2.667
C 0.364 -0.411 -1.085
H 2.536 1.034 -3.200
H -0.359 -2.543 1.586
H -0.221 -0.031 2.525
F -4.177 -0.102 1.823
C 2.242 -1.032 -2.686
O -2.554 -1.620 2.005
H 1.163 2.541 0.560
F -4.224 -1.825 0.549
C 0.736 -0.940 -2.474
C 0.800 1.513 0.571
H -1.152 -2.655 0.027

### FC(F)(F)O[C@@H]1CC[C@@H]2CCCC[C@H]2C[C@H](C(F)(F)F)C1, C14H20F6O

Rotational constants (GHz): 0.378, 0.200, 0.143

41
FC(F)(F)O[C@@H]1CC[C@@H]2CCCC[C@H]2C[C@H](C(F)(F)F)C1 C14H20F6O
H 2.667 0.464 -0.707
H -2.469 -0.205 -1.642
C -0.883 -1.517 -1.030
H 0.347 0.993 -2.071
C -1.947 -0.468 -0.717
H -1.370 -2.443 -1.335
H -2.320 1.320 0.377
H -1.103 1.508 -0.834
H 1.686 0.087 -2.707
C -1.448 0.829 -0.057
H -0.305 -1.745 -0.136
F 1.891 -3.793 -3.500
C 0.243 1.613 3.339
H -1.747 1.348 2.543
H 1.618 3.019 2.480
H -0.080 2.293 4.128
F -2.559 -1.491 1.338
C 2.044 1.061 1.703
H 1.007 2.065 0.119
C 1.054 1.047 0.533
C 1.640 0.131 -0.549
H 2.359 1.937 3.647
C 1.031 -2.791 -3.515
H 3.031 1.341 1.330
H 0.273 0.609 3.775
F -3.551 -2.189 -0.443
H -0.838 2.655 1.804
C -0.753 1.632 2.191
H 1.728 -0.885 -0.152
H -0.491 -1.007 -3.075
F 1.441 -1.901 -4.433
F -4.040 -0.263 0.371
C -0.363 0.707 1.031
C 1.629 1.986 2.838
H 2.134 0.040 2.089
H -0.346 -0.314 1.427
C -3.024 -1.105 0.141
C 0.067 -1.127 -2.145
C 0.941 0.094 -1.913
O 0.955 -2.275 -2.290
F -0.148 -3.259 -3.953

### CC(C)c1cccc(C(=O)C[N+](=O)[O-])c1, C11H13NO3

Rotational constants (GHz): 0.776, 0.492, 0.352

28
CC(C)c1cccc(C(=O)C[N+](=O)[O-])c1 C11H13NO3
O 1.038 3.767 0.351
C -1.108 -2.272 -0.999
H -0.474 -2.225 2.413
H 0.416 -3.097 0.255
C 2.880 -0.007 0.249
N -1.487 2.276 -1.464
H -1.723 -3.172 -0.994
H -0.503 -2.272 -1.904
C 2.052 -1.129 0.267
C -0.233 -2.218 0.252
H 2.950 2.147 0.185
C 0.379 2.778 0.120
H -1.744 2.544 0.591
C 2.331 1.262 0.201
H -1.694 -3.163 1.540
H 3.954 -0.131 0.271
C 0.666 -1.004 0.237
C 0.122 0.280 0.188
H 2.491 -2.117 0.301
O -2.488 1.576 -1.466
H -1.778 -1.412 -1.044
O -0.765 2.488 -2.424
C -1.091 -2.255 1.515
C -1.108 2.953 -0.188
H -1.299 4.011 -0.333
C 0.942 1.407 0.166
H -0.955 0.388 0.171
H -1.771 -1.403 1.545

### O=C(O)CSSC[SiH3], C3H8O2S2Si

Rotational constants (GHz): 1.443, 0.982, 0.766

16
O=C(O)CSSC[SiH3] C3H8O2S2Si
H 0.421 -1.627 1.070
Si 1.227 0.637 1.682
O 0.454 -1.290 -1.438
H 0.069 -1.235 2.760
S -1.676 -0.495 1.395
H -1.882 0.752 -2.346
O 0.571 0.695 -2.473
H 1.496 0.420 -2.526
H -2.122 -0.824 -1.527
H 0.635 1.775 2.407
S -1.689 0.977 0.001
C -0.081 -0.279 -1.814
H 2.483 0.228 2.345
C -1.518 0.077 -1.575
H 1.542 1.033 0.300
C 0.071 -0.843 1.740

### CC(C)(C)C[C@@H](N)C[N+](=O)[O-], C7H16N2O2

Rotational constants (GHz): 2.419, 0.499, 0.484

27
CC(C)(C)C[C@@H](N)C[N+](=O)[O-] C7H16N2O2
C -1.032 0.548 0.163
C 1.883 -1.577 -1.255
H 0.564 0.895 -1.233
H -2.501 0.548 -1.447
H -1.537 -0.301 0.625
H -0.066 2.209 0.862
N -0.525 1.387 1.235
C 0.086 0.039 -0.743
N -3.191 1.730 0.111
C 2.220 -0.007 0.635
H 1.194 -2.244 -1.775
H 1.341 -2.563 1.182
C 0.572 -1.869 0.840
H 1.774 0.513 1.479
H -1.652 2.116 -1.228
H -1.273 1.711 1.835
H 0.143 -1.386 1.718
O -3.245 2.926 0.357
H -0.209 -2.452 0.347
H 2.711 -2.175 -0.872
H 3.018 -0.653 1.005
O -3.956 0.886 0.555
H 2.673 0.731 -0.031
H 2.287 -0.871 -1.983
C 1.181 -0.843 -0.112
C -2.068 1.243 -0.733
H -0.391 -0.540 -1.540

### C#CCC/N=C(/CSC)OC, C8H13NOS

Rotational constants (GHz): 1.207, 0.647, 0.472

24
C#CCC/N=C(/CSC)OC C8H13NOS
H -0.367 -0.802 1.701
H -0.826 -2.338 -2.132
C -0.533 -1.481 -2.734
H 0.382 2.383 -1.388
H -1.718 1.431 3.658
H -0.662 -2.348 2.531
C 0.531 -0.335 -0.907
C 0.030 -1.794 1.901
H 0.375 -1.705 -3.294
O -0.362 -0.318 -1.929
H -1.327 -1.236 -3.431
C -0.654 2.303 1.855
H 0.990 -1.708 2.404
H -0.462 3.794 0.403
S 0.200 -2.743 0.380
C -1.223 1.835 2.810
C 1.252 -1.602 -0.561
H 1.582 -2.151 -1.440
H 2.119 -1.336 0.037
N 0.729 0.699 -0.200
H 1.055 3.060 0.915
C -0.043 1.891 -0.509
C 0.012 2.851 0.675
H -1.082 1.648 -0.744